Computed acidities (isolated molecules, 298.15 K, ±1.9 kJ/mol)

**NCc1c[nH]c(S)n1**

ion formed: atom, deprotonation enthalpy (kJ/mol)
NCc1c[nH]c([S-])n1: S, 1389
NCc1c[n-]c(S)n1: N, 1421
[NH-]Cc1c[nH]c(S)n1: N, 1643

**NCc1nc(F)c[nH]1**

NCc1nc(F)c[n-]1: N, 1433